## Computed bonds broken and formed (isolated molecules, 298.15 K, bond dissociation enthalpies in kcal/mol, from a machine-learned potential, ±0.6 kcal/mol)

CSc1cccc(OCC(C)(C)C)c1 + Cl → CSc1ccc(Cl)c(OCC(C)(C)C)c1 + [H][H]: ΔH 16.1 kcal/mol
  broken: C-H in CSc1cccc(OCC(C)(C)C)c1 113.4, Cl-H in Cl 103.0
  formed: C-Cl in CSc1ccc(Cl)c(OCC(C)(C)C)c1 96.2, H-H in [H][H] 104.1